# Bond strengths (computed, isolated molecules, 298.15 K, ±0.02 eV)

## C#CC1CN(O)CCO1

| bond | radicals formed | bond dissociation enthalpy (eV) |
| --- | --- | --- |
| C-H | [C]#CC1CN(O)CCO1 + [H] | 5.792 |
| C-C | [C]#C + ON1C[CH]OCC1 | 5.207 |
| C-H | C#CC1CN(O)C[CH]O1 + [H] | 4.223 |
| C-H | C#CC1[CH]N(O)CCO1 + [H] | 4.218 |
| C-H | C#CC1CN(O)[CH]CO1 + [H] | 4.188 |
| C-H | C#C[C]1CN(O)CCO1 + [H] | 3.743 |
| O-H | C#CC1CN([O])CCO1 + [H] | 3.276 |
| N-O | C#CC1C[N]CCO1 + [OH] | 2.724 |

## Cc1nccc(Cl)n1

| bond | radicals formed | bond dissociation enthalpy (eV) |
| --- | --- | --- |
| C-H | Cc1nc[c]c(Cl)n1 + [H] | 5.032 |
| C-H | Cc1n[c]cc(Cl)n1 + [H] | 4.645 |
| C-C | [CH3] + Clc1ccn[c]n1 | 4.495 |
| C-H | [CH2]c1nccc(Cl)n1 + [H] | 4.010 |
| C-Cl | Cc1n[c]ccn1 + [Cl] | 3.986 |

## COC(=O)c1nc(C#N)cc(CO)n1

| bond | radicals formed | bond dissociation enthalpy (eV) |
| --- | --- | --- |
| C-C | COC(=O)c1n[c]cc(CO)n1 + [C]#N | 5.354 |
| C-H | COC(=O)c1nc(C#N)[c]c(CO)n1 + [H] | 5.036 |
| O-H | COC(=O)c1nc(C#N)cc(C[O])n1 + [H] | 4.623 |
| C-O | C[O] + N#Cc1cc(CO)nc([C]=O)n1 | 4.339 |
| C-H | [CH2]OC(=O)c1nc(C#N)cc(CO)n1 + [H] | 4.315 |
| C-C | CO[C]=O + N#Cc1cc(CO)n[c]n1 | 4.279 |
| C-C | COC(=O)c1n[c]cc(C#N)n1 + [CH2]O | 4.274 |
| C-O | [CH3] + N#Cc1cc(CO)nc(C([O])=O)n1 | 3.841 |
| C-O | [CH2]c1cc(C#N)nc(C(=O)OC)n1 + [OH] | 3.679 |
| C-H | COC(=O)c1nc(C#N)cc([CH]O)n1 + [H] | 3.361 |